Distorted molecules: calculated positions (pm) and forces (nN, ±0.014); atoms in the order of the SMILES, hydrogens last

C=C[C@H](N/C=C\F)[S@](C)=O:

Energy above the relaxed shape: 650 zJ

| atom | x (pm) | y (pm) | z (pm) | Fx (nN) | Fy (nN) | Fz (nN) |
| --- | --- | --- | --- | --- | --- | --- |
| C1 | -141.6 | -197.0 | 86.3 | -5.896 | -0.502 | 4.749 |
| C2 | -104.9 | -157.7 | -30.5 | 10.671 | 4.351 | 6.498 |
| C3 | 31.0 | -76.4 | -52.6 | -4.561 | -9.919 | 2.368 |
| N4 | 80.8 | -29.2 | 64.8 | -4.494 | 2.603 | 6.295 |
| C5 | 197.6 | 32.7 | 74.0 | 8.898 | 3.266 | -1.320 |
| C6 | 234.6 | 144.6 | 149.1 | -7.252 | -7.153 | -2.879 |
| F7 | 151.5 | 204.9 | 235.0 | -1.614 | 0.016 | 0.263 |
| S8 | 5.1 | 29.0 | -171.6 | -4.025 | 9.683 | -11.930 |
| C9 | -129.6 | 136.4 | -90.5 | -2.950 | -2.100 | -15.646 |
| O10 | -59.7 | -34.6 | -302.5 | 2.109 | 1.148 | 5.686 |
| H11 | -247.2 | -237.6 | 94.6 | 2.397 | -0.076 | -0.249 |
| H12 | -106.5 | -163.8 | 183.2 | 1.061 | -0.316 | -0.401 |
| H13 | -148.9 | -186.6 | -108.3 | -5.661 | -3.173 | -10.286 |
| H14 | 102.6 | -138.8 | -102.7 | 0.922 | -1.678 | 0.118 |
| H15 | 10.4 | 24.1 | 121.1 | 0.818 | -1.590 | -1.067 |
| H16 | 278.2 | -18.6 | 2.8 | -2.323 | 2.550 | 2.839 |
| H17 | 323.0 | 185.2 | 154.8 | 7.520 | 2.568 | -0.147 |
| H18 | -87.8 | 187.4 | -24.0 | 4.630 | 5.913 | 10.352 |
| H19 | -211.9 | 73.8 | -86.8 | -2.469 | -1.615 | 1.958 |
| H20 | -166.4 | 223.2 | -172.7 | 2.217 | -3.980 | 2.796 |

C/C(=C/C(N)=O)c1ccc(C)cc1:

Energy above the relaxed shape: 61 zJ

| atom | x (pm) | y (pm) | z (pm) | Fx (nN) | Fy (nN) | Fz (nN) |
| --- | --- | --- | --- | --- | --- | --- |
| C1 | 160.6 | 247.4 | -90.7 | 0.835 | -0.358 | 4.137 |
| C2 | 109.4 | 155.7 | 22.7 | 2.206 | 2.766 | 0.816 |
| C3 | 144.3 | 183.6 | 151.3 | -1.791 | -2.077 | -1.863 |
| C4 | 105.4 | 104.0 | 271.5 | 0.528 | 1.445 | 0.997 |
| N5 | 101.3 | -29.6 | 260.3 | -0.309 | -2.229 | -1.442 |
| O6 | 88.9 | 159.3 | 379.6 | -0.088 | 0.071 | -0.441 |
| C7 | 24.9 | 46.3 | -20.0 | 0.611 | -1.182 | -1.600 |
| C8 | 73.5 | -46.5 | -112.8 | -3.349 | -2.445 | -0.632 |
| C9 | -13.9 | -153.0 | -158.5 | 3.109 | 3.662 | 1.783 |
| C10 | -142.4 | -162.4 | -111.9 | -1.538 | 0.249 | 1.178 |
| C11 | -232.0 | -271.0 | -157.0 | -0.340 | -1.318 | -1.571 |
| C12 | -191.3 | -67.9 | -20.4 | 2.033 | 1.630 | 0.467 |
| C13 | -106.0 | 35.9 | 22.2 | -3.117 | 0.623 | 2.103 |
| H14 | 218.1 | 191.4 | -159.8 | 0.966 | -0.834 | -1.153 |
| H15 | 221.6 | 327.5 | -46.6 | -0.157 | -0.497 | -0.430 |
| H16 | 79.9 | 291.3 | -140.5 | -2.108 | 0.981 | -1.398 |
| H17 | 198.9 | 271.3 | 172.7 | 0.801 | 1.189 | 0.397 |
| H18 | 66.4 | -82.2 | 339.2 | 0.139 | 0.369 | -0.304 |
| H19 | 98.5 | -74.1 | 168.1 | 0.070 | 0.597 | 1.335 |
| H20 | 173.1 | -42.1 | -151.4 | 0.694 | 0.150 | -0.077 |
| H21 | 27.1 | -224.1 | -225.4 | 0.209 | -0.969 | -0.897 |
| H22 | -288.1 | -239.2 | -245.7 | 0.045 | -0.070 | 0.210 |
| H23 | -175.3 | -360.4 | -187.4 | -0.306 | 0.451 | 0.294 |
| H24 | -304.7 | -299.8 | -82.2 | -0.085 | -0.030 | 0.332 |
| H25 | -290.7 | -70.5 | 23.0 | 0.021 | -0.418 | -0.494 |
| H26 | -145.2 | 112.3 | 97.1 | 0.918 | -1.755 | -1.747 |

O=C(/C=C/C(F)(F)F)CCF:

Energy above the relaxed shape: 440 zJ

| atom | x (pm) | y (pm) | z (pm) | Fx (nN) | Fy (nN) | Fz (nN) |
| --- | --- | --- | --- | --- | --- | --- |
| O1 | -16.8 | -95.3 | 150.5 | 3.909 | 2.406 | -5.567 |
| C2 | 41.2 | -32.1 | 53.8 | -14.539 | -1.605 | 4.896 |
| C3 | -57.8 | 34.8 | -55.0 | -2.133 | -5.216 | -0.261 |
| C4 | -186.4 | -24.0 | -65.5 | 6.606 | 3.357 | 1.629 |
| C5 | -277.0 | 20.8 | -177.8 | 1.689 | -12.070 | 6.859 |
| F6 | -321.0 | -93.8 | -240.4 | 0.335 | 0.364 | -0.908 |
| F7 | -377.8 | 70.4 | -125.3 | -7.702 | 4.805 | 2.530 |
| F8 | -221.0 | 93.3 | -256.3 | 4.236 | 6.878 | -8.043 |
| C9 | 167.7 | 17.0 | 58.1 | 8.179 | 9.137 | -5.212 |
| C10 | 256.2 | -14.8 | 170.1 | 2.123 | -2.457 | 0.541 |
| F11 | 392.7 | 28.7 | 162.0 | -3.411 | -0.004 | -0.397 |
| H12 | -20.7 | 100.1 | -136.9 | -0.071 | -0.855 | 1.352 |
| H13 | -219.1 | -78.8 | 23.9 | -0.282 | -0.292 | -1.433 |
| H14 | 156.3 | 135.4 | 69.4 | -0.253 | -3.260 | -1.543 |
| H15 | 211.1 | 1.6 | -50.5 | -0.389 | 0.588 | 3.372 |
| H16 | 208.8 | 18.5 | 261.5 | 0.712 | 0.009 | 0.465 |
| H17 | 257.6 | -120.8 | 161.5 | 0.991 | -1.785 | 1.721 |